Tautomers, computed (gas phase, 298.15 K, ±1.2 to 3 kJ/mol)

tautomer A                        tautomer B                      ΔH (A to B) (kJ/mol)  ΔG (A to B) (kJ/mol)
C=C(O)NC1CCc2ccncc2C1OC(F)(F)F    CC(=O)NC1CCc2ccncc2C1OC(F)(F)F  -105                  -109
CC(O)=NC1CCc2ccncc2C1OC(F)(F)F    CC(=O)NC1CCc2ccncc2C1OC(F)(F)F  -55                   -57
N=C(O)NCF                         NC(=O)NCF                       -62                   -61
NC(O)=NCF                         NC(=O)NCF                       -58                   -59
C=CC(=CO)CC(C=C)N(C)C             C=CC(C=O)CC(C=C)N(C)C           -22                   -23
C#Cc1ncc(CO)[nH]1                 C#Cc1nc(CO)c[nH]1               -3                    -3
CN=C(N=c1cnc2ncoc2[nH]1)c1ccccc1  CNC(=Nc1cnc2ncoc2n1)c1ccccc1    -65                   -67
CN=C(Nc1cnc2ncoc2n1)c1ccccc1      CNC(=Nc1cnc2ncoc2n1)c1ccccc1    -17                   -16
OC1=CCC(C2CC2)CC1Cl               O=C1CCC(C2CC2)CC1Cl             -34                   -35
OC1=C(Cl)CC(C2CC2)CC1             O=C1CCC(C2CC2)CC1Cl             -22                   -22